Computed electron affinities of radicals (isolated molecules, 298.15 K, ±1.9 kJ/mol):

radical	anion	electron affinity (kJ/mol)
C=C(C)CC([O])([SiH3])C#N	C=C(C)CC([O-])([SiH3])C#N	274.5
C=C(C)C[C](O)C#N	C=C(C)C[C-](O)C#N	115.9
C=C(C)CC([O])C#N	C=C(C)CC([O-])C#N	289.1